## Calculated conformers of COC(Cc1ccc(N)cc1)OC (isolated molecules, atoms numbered as in the SMILES, hydrogens last, ±0.1 kcal/mol)

conformer: shape, relative energy (kcal/mol)
1: C1-O2-C3-C4 59°; O2-C3-C4-C5 163°; C3-C4-C5-C6 -98°; C7-C8-N9-H22 -27°; O2-C3-O12-C13 -67°, 0.00
2: C1-O2-C3-C4 176°; O2-C3-C4-C5 -178°; C3-C4-C5-C6 -87°; C7-C8-N9-H22 -155°; O2-C3-O12-C13 129°, 0.53
3: C1-O2-C3-C4 -112°; O2-C3-C4-C5 61°; C3-C4-C5-C6 87°; C7-C8-N9-H22 -27°; O2-C3-O12-C13 -64°, 0.64
4: C1-O2-C3-C4 172°; O2-C3-C4-C5 -169°; C3-C4-C5-C6 -75°; C7-C8-N9-H22 -156°; O2-C3-O12-C13 -57°, 0.81
5: C1-O2-C3-C4 86°; O2-C3-C4-C5 -170°; C3-C4-C5-C6 100°; C7-C8-N9-H22 27°; O2-C3-O12-C13 68°, 1.12